Isomers, computed (isolated molecules, 298.15 K):

C4H6F2N6O2 (±3 kJ/mol)

isomer,relative enthalpy (kJ/mol)
NCO/N=C(/OC(F)F)c1nnn[nH]1,65.4
NNCOC(=O)n1nnc(C(F)F)n1,0.0

C10H12N4O3S (±1.2 kJ/mol)

isomer,relative enthalpy (kJ/mol)
C#C[C@H]1CC[C@H](NS(=O)(=O)c2nnno2)[C@@H]1C=C,0.5
C#C[C@H]1CC[C@@H](NS(=O)(=O)c2nnno2)[C@@H]1C=C,0.0
C#C[C@H]1CC[C@@H](NS(=O)(=O)c2nnno2)[C@H]1C=C,2.5
C#C[C@H]1CC[C@H](NS(=O)(=O)c2nnno2)[C@H]1C=C,0.7

C8H14N2O3 (±1 kJ/mol)

isomer,relative enthalpy (kJ/mol)
CC(=O)N/C=N/OC(=O)CC(C)C,12.4
CC(=O)N/C=N\OC(=O)CC(C)C,0.0

C9H12N2O2 (±1 kJ/mol)

isomer,relative enthalpy (kJ/mol)
N#CCCC(=O)O/N=C/C1CCC1,0.0
N#CCCC(=O)O/N=C\C1CCC1,2.1

C13H15NS (±1 kJ/mol)

isomer,relative enthalpy (kJ/mol)
N#Cc1ccc([C@@H]2CC[C@H](S)CC2)cc1,3.0
N#Cc1ccc([C@@H]2CC[C@@H](S)CC2)cc1,0.0

C11H8N4O (±3 kJ/mol)

isomer,relative enthalpy (kJ/mol)
C#Cc1nnncc1[C@H](O)c1ccccn1,350.0
c1cncc(Oc2cnc3[nH]cnc3c2)c1,13.8
C#Cc1cc(NC(=O)c2ccncn2)c[nH]1,119.6
C(=N\c1noc2ccccc12)/n1cccn1,182.1
O=C(c1ccc[nH]1)c1n[nH]c2ncccc12,0.0